Geometry and vibrations, calculated (isolated molecules, Å, at the energy minimum)

**CN(COc1ccccc1)C(=O)CC=O, C11H13NO3**

28
CN(COc1ccccc1)C(=O)CC=O C11H13NO3
C -1.78 0.15 1.27
N -0.40 0.61 1.27
C 0.58 -0.32 1.79
O 0.47 -1.58 1.18
C 0.82 -1.70 -0.15
C 1.51 -0.73 -0.86
C 1.83 -0.98 -2.20
C 1.47 -2.17 -2.81
C 0.78 -3.13 -2.08
C 0.45 -2.90 -0.75
C 0.02 1.77 0.69
O 1.18 2.14 0.70
C -1.06 2.65 0.08
C -1.64 3.54 1.16
O -2.79 3.50 1.51
H -2.03 -0.38 0.35
H -2.46 0.97 1.42
H -1.89 -0.55 2.10
H 0.38 -0.51 2.84
H 1.57 0.12 1.66
H 1.81 0.21 -0.41
H 2.38 -0.23 -2.75
H 1.73 -2.36 -3.84
H 0.49 -4.07 -2.54
H -0.09 -3.63 -0.17
H -0.55 3.27 -0.65
H -1.86 2.09 -0.40
H -0.92 4.23 1.63

Harmonic vibrations (cm^-1): 23, 47, 55, 72, 86, 108, 144, 177, 203, 223, 257, 328, 362, 406, 422, 456, 485, 515, 533, 597, 615, 632, 706, 717, 766, 775, 795, 849, 887, 920, 970, 987, 1002, 1015, 1038, 1044, 1071, 1074, 1086, 1110, 1146, 1160, 1171, 1201, 1223, 1246, 1279, 1283, 1315, 1343, 1365, 1414, 1422, 1443, 1477, 1489, 1494, 1512, 1524, 1535, 1540, 1640, 1650, 1719, 1778, 2961, 3044, 3084, 3085, 3121, 3152, 3155, 3164, 3184, 3191, 3203, 3208, 3213
Zero-point energy: 596.3 kJ/mol
Entropy at 298.15 K (vibrations below 60 cm^-1 counted as 60): 505.0 J/(mol K)
Rotational constants (GHz): 1.236, 0.326, 0.306

**CN(C)[C@@H]1N[C@@H]2C[C@@H](F)C[C@@H](P(C)C)[C@]2(S)CO1, C12H24FN2OPS**

42
CN(C)[C@@H]1N[C@@H]2C[C@@H](F)C[C@@H](P(C)C)[C@]2(S)CO1 C12H24FN2OPS
C -2.46 -3.29 -0.54
N -1.51 -2.66 0.38
C -1.70 -3.22 1.71
C -1.66 -1.23 0.37
N -1.35 -0.73 -0.94
C -1.34 0.73 -1.00
C -0.91 1.21 -2.38
C 0.57 0.97 -2.61
F 0.92 1.52 -3.84
C 1.43 1.60 -1.53
C 1.03 1.07 -0.15
P 2.11 1.69 1.25
C 2.43 0.11 2.13
C 3.75 1.86 0.43
C -0.46 1.34 0.13
S -0.86 3.12 0.22
C -0.93 0.69 1.44
O -0.81 -0.72 1.38
H -2.32 -2.90 -1.55
H -2.28 -4.36 -0.55
H -3.50 -3.11 -0.24
H -1.57 -4.30 1.66
H -0.97 -2.80 2.40
H -2.71 -3.01 2.10
H -2.70 -0.91 0.61
H -0.45 -1.12 -1.20
H -2.37 1.06 -0.82
H -1.49 0.69 -3.14
H -1.09 2.28 -2.47
H 0.79 -0.10 -2.68
H 1.31 2.68 -1.57
H 2.47 1.37 -1.75
H 1.16 -0.02 -0.16
H 2.86 -0.64 1.46
H 3.12 0.29 2.95
H 1.50 -0.29 2.54
H 4.48 2.03 1.22
H 3.76 2.72 -0.23
H 4.04 0.97 -0.13
H 0.02 3.39 1.20
H -0.33 1.03 2.28
H -1.97 0.98 1.62

Harmonic vibrations (cm^-1): 41, 59, 66, 75, 112, 144, 168, 172, 192, 198, 202, 219, 226, 237, 241, 255, 261, 279, 290, 298, 312, 344, 346, 380, 412, 440, 452, 464, 498, 517, 538, 567, 602, 658, 695, 710, 727, 787, 822, 834, 843, 872, 880, 904, 923, 935, 949, 960, 972, 1000, 1026, 1054, 1068, 1069, 1078, 1093, 1102, 1125, 1131, 1153, 1158, 1182, 1187, 1208, 1216, 1240, 1255, 1285, 1308, 1313, 1317, 1323, 1325, 1336, 1343, 1348, 1363, 1381, 1397, 1400, 1408, 1424, 1440, 1464, 1469, 1470, 1477, 1481, 1486, 1493, 1494, 1505, 1505, 1508, 1511, 1526, 2666, 2876, 2951, 2956, 3009, 3010, 3023, 3026, 3028, 3028, 3055, 3062, 3098, 3098, 3100, 3112, 3112, 3115, 3118, 3134, 3137, 3164, 3170, 3516
Zero-point energy: 945.5 kJ/mol
Entropy at 298.15 K (vibrations below 60 cm^-1 counted as 60): 594.1 J/(mol K)
Rotational constants (GHz): 0.425, 0.276, 0.225

**CN(C)[C@@H]1N[C@@H]2C[C@H](F)C[C@@H](P(C)C)[C@@]2(S)CO1, C12H24FN2OPS**

42
CN(C)[C@@H]1N[C@@H]2C[C@H](F)C[C@@H](P(C)C)[C@@]2(S)CO1 C12H24FN2OPS
C -3.67 0.52 2.53
N -2.40 -0.15 2.79
C -1.91 0.22 4.11
C -1.44 0.15 1.77
N -1.91 -0.32 0.50
C -0.91 -0.15 -0.54
C -1.42 -0.63 -1.89
C -0.36 -0.40 -2.94
F -0.80 -0.92 -4.15
C 0.95 -1.06 -2.58
C 1.50 -0.55 -1.24
P 2.03 1.25 -1.33
C 3.50 1.20 -0.22
C 2.95 1.24 -2.92
C 0.44 -0.80 -0.14
S 0.27 -2.62 0.05
C 0.81 -0.21 1.22
O -0.21 -0.45 2.17
H -4.38 0.24 3.30
H -3.56 1.62 2.55
H -4.06 0.23 1.56
H -1.70 1.30 4.18
H -1.01 -0.33 4.35
H -2.68 -0.02 4.85
H -1.25 1.24 1.68
H -2.15 -1.30 0.59
H -0.71 0.93 -0.61
H -2.33 -0.09 -2.14
H -1.64 -1.69 -1.84
H -0.21 0.67 -3.10
H 0.78 -2.14 -2.51
H 1.68 -0.91 -3.38
H 2.39 -1.13 -0.99
H 3.21 1.13 0.82
H 4.16 0.36 -0.46
H 4.06 2.13 -0.35
H 2.26 1.24 -3.77
H 3.53 2.17 -2.97
H 3.63 0.40 -3.01
H -0.13 -2.57 1.32
H 0.95 0.87 1.11
H 1.72 -0.66 1.61

Harmonic vibrations (cm^-1): 52, 60, 66, 95, 98, 128, 154, 192, 196, 198, 218, 225, 230, 239, 247, 268, 280, 289, 297, 318, 325, 338, 354, 374, 419, 420, 468, 483, 507, 544, 563, 588, 609, 636, 683, 694, 715, 724, 827, 836, 860, 878, 882, 906, 917, 931, 942, 970, 989, 1009, 1022, 1055, 1066, 1071, 1100, 1105, 1112, 1129, 1131, 1144, 1164, 1178, 1198, 1203, 1219, 1230, 1251, 1279, 1289, 1299, 1316, 1319, 1325, 1332, 1335, 1349, 1374, 1383, 1399, 1405, 1416, 1423, 1440, 1468, 1469, 1470, 1478, 1484, 1490, 1494, 1497, 1501, 1505, 1511, 1518, 1526, 2694, 2878, 2948, 2953, 2983, 3006, 3022, 3026, 3027, 3031, 3050, 3054, 3098, 3102, 3104, 3111, 3112, 3113, 3117, 3131, 3138, 3164, 3169, 3483
Zero-point energy: 946.4 kJ/mol
Entropy at 298.15 K (vibrations below 60 cm^-1 counted as 60): 590.4 J/(mol K)
Rotational constants (GHz): 0.513, 0.239, 0.204

**ClCCC=C=CBr, C5H6BrCl**

13
ClCCC=C=CBr C5H6BrCl
Cl 2.52 1.90 -0.71
C 1.21 0.72 -0.49
C 0.41 1.05 0.75
C -0.73 0.09 0.97
C -0.99 -0.94 0.21
C -1.22 -1.96 -0.56
Br -2.33 -1.81 -2.10
H 1.67 -0.26 -0.41
H 0.59 0.75 -1.38
H 0.01 2.06 0.67
H 1.06 1.05 1.63
H -1.38 0.29 1.82
H -0.82 -2.95 -0.41

Harmonic vibrations (cm^-1): 40, 72, 107, 137, 247, 260, 344, 432, 620, 679, 686, 778, 805, 869, 908, 1029, 1080, 1144, 1172, 1227, 1272, 1311, 1369, 1414, 1487, 1498, 2016, 3046, 3085, 3094, 3149, 3156, 3220
Zero-point energy: 249.7 kJ/mol
Entropy at 298.15 K (vibrations below 60 cm^-1 counted as 60): 396.0 J/(mol K)
Rotational constants (GHz): 3.102, 0.435, 0.395